## Conformers (computed, isolated molecules, atoms numbered as in the SMILES, hydrogens last, machine-learned potential, ±0.4 kJ/mol)

### COC/C=C/N(C)Cc1ccc(F)cc1

conformer  shape                                                                                      energy above the lowest (kJ/mol)
1          C1-O2-C3-C4 66°; O2-C3-C4-C5 -118°; C4-C5-N6-C7 -7°; C5-N6-C8-C9 79°; N6-C8-C9-C10 105°    0.00
2          C1-O2-C3-C4 69°; O2-C3-C4-C5 -112°; C4-C5-N6-C7 9°; C5-N6-C8-C9 153°; N6-C8-C9-C10 -44°    1.20
3          C1-O2-C3-C4 67°; O2-C3-C4-C5 -120°; C4-C5-N6-C7 -7°; C5-N6-C8-C9 87°; N6-C8-C9-C10 -39°    1.46
4          C1-O2-C3-C4 -69°; O2-C3-C4-C5 111°; C4-C5-N6-C7 -6°; C5-N6-C8-C9 88°; N6-C8-C9-C10 -51°    1.80
5          C1-O2-C3-C4 -176°; O2-C3-C4-C5 -113°; C4-C5-N6-C7 -7°; C5-N6-C8-C9 86°; N6-C8-C9-C10 131°  2.29

### COC/C=C\N(C)Cc1ccc(F)cc1

conformer  shape                                                                                      energy above the lowest (kJ/mol)
1          C1-O2-C3-C4 62°; O2-C3-C4-C5 74°; C4-C5-N6-C7 164°; C5-N6-C8-C9 90°; N6-C8-C9-C10 -27°     0.00
2          C1-O2-C3-C4 -179°; O2-C3-C4-C5 93°; C4-C5-N6-C7 172°; C5-N6-C8-C9 -73°; N6-C8-C9-C10 85°   2.85
3          C1-O2-C3-C4 71°; O2-C3-C4-C5 -138°; C4-C5-N6-C7 168°; C5-N6-C8-C9 151°; N6-C8-C9-C10 154°  6.27

### O=C(NO)NC(F)F

conformer  shape                                                                                                   energy above the lowest (kJ/mol)
1          O1-C2-N3-O4 161°; C2-N3-O4-H10 124°; O1-C2-N5-C6 -4°; C2-N5-C6-F7 134°                                  0.00
2          O1-C2-N3-O4 9°; C2-N3-O4-H10 0°; O1-C2-N5-C6 6°; C2-N5-C6-F7 99°; hydrogen bond O4-H···O1 1.95 Å        11.90
3          O1-C2-N3-O4 -5°; C2-N3-O4-H10 -4°; O1-C2-N5-C6 -170°; C2-N5-C6-F7 166°; hydrogen bond O4-H···O1 1.95 Å  15.43

### CC(=O)ON1CC[C@@H](CN)C1

conformer  shape                                                                        energy above the lowest (kJ/mol)
1          C1-C2-O4-N5 178°; C2-O4-N5-C6 -163°; C7-C8-C9-N10 62°; C8-C9-N10-H22 52°     0.00
2          C1-C2-O4-N5 177°; C2-O4-N5-C6 -166°; C7-C8-C9-N10 -61°; C8-C9-N10-H22 172°   1.31
3          C1-C2-O4-N5 177°; C2-O4-N5-C6 -166°; C7-C8-C9-N10 -174°; C8-C9-N10-H22 -72°  1.75
4          C1-C2-O4-N5 177°; C2-O4-N5-C6 85°; C7-C8-C9-N10 176°; C8-C9-N10-H22 65°      1.85
5          C1-C2-O4-N5 172°; C2-O4-N5-C6 -166°; C7-C8-C9-N10 -65°; C8-C9-N10-H22 178°   3.27

### NC(=O)C[C@@H](Br)N=O

conformer  shape                                                                     energy above the lowest (kJ/mol)
1          H9-N1-C2-O3 7°; N1-C2-C4-C5 154°; C2-C4-C5-Br6 174°; C4-C5-N7-O8 -2°      0.00
2          H9-N1-C2-O3 -6°; N1-C2-C4-C5 -136°; C2-C4-C5-Br6 72°; C4-C5-N7-O8 -4°     2.70
3          H9-N1-C2-O3 5°; N1-C2-C4-C5 167°; C2-C4-C5-Br6 177°; C4-C5-N7-O8 143°     3.61
4          H9-N1-C2-O3 -168°; N1-C2-C4-C5 -131°; C2-C4-C5-Br6 70°; C4-C5-N7-O8 128°  4.05

### C#CCC(=S)OCc1cccs1

conformer  shape                                                                      energy above the lowest (kJ/mol)
1          C2-C3-C4-S5 -118°; C3-C4-O6-C7 -178°; C4-O6-C7-C8 179°; O6-C7-C8-C9 108°   0.00
2          C2-C3-C4-S5 -115°; C3-C4-O6-C7 -177°; C4-O6-C7-C8 -179°; O6-C7-C8-C9 110°  0.01
3          C2-C3-C4-S5 115°; C3-C4-O6-C7 176°; C4-O6-C7-C8 -87°; O6-C7-C8-C9 101°     0.16
4          C2-C3-C4-S5 -114°; C3-C4-O6-C7 179°; C4-O6-C7-C8 -88°; O6-C7-C8-C9 105°    0.31
5          C2-C3-C4-S5 115°; C3-C4-O6-C7 179°; C4-O6-C7-C8 -179°; O6-C7-C8-C9 103°    0.33